## Enthalpies of homolysis, computed (gas phase, 298.15 K, machine-learned potential, ±2 kJ/mol)

### C=Cc1nc(CC)cs1

{"bond": "C-H", "radicals_formed": "C=Cc1nc(CC)[c]s1 + [H] (hydrogen atom)", "enthalpy_of_homolysis_kj_per_mol": 494.4}
{"bond": "C-C", "radicals_formed": "[CH]=C (vinyl radical) + CCc1cs[c]n1", "enthalpy_of_homolysis_kj_per_mol": 488.2}
{"bond": "C-H", "radicals_formed": "[CH]=Cc1nc(CC)cs1 + [H] (hydrogen atom)", "enthalpy_of_homolysis_kj_per_mol": 466.9}
{"bond": "C-C", "radicals_formed": "C=Cc1n[c]cs1 + [CH2]C (ethyl radical)", "enthalpy_of_homolysis_kj_per_mol": 443.6}
{"bond": "C-H", "radicals_formed": "C=[C]c1nc(CC)cs1 + [H] (hydrogen atom)", "enthalpy_of_homolysis_kj_per_mol": 436.5}
{"bond": "C-H", "radicals_formed": "[CH2]Cc1csc(C=C)n1 + [H] (hydrogen atom)", "enthalpy_of_homolysis_kj_per_mol": 426.8}
{"bond": "C-H", "radicals_formed": "C=Cc1nc([CH]C)cs1 + [H] (hydrogen atom)", "enthalpy_of_homolysis_kj_per_mol": 367.6}
{"bond": "C-C", "radicals_formed": "[CH2]c1csc(C=C)n1 + [CH3] (methyl radical)", "enthalpy_of_homolysis_kj_per_mol": 327.9}

### C=Cc1nc(CN)cs1

{"bond": "C-H", "radicals_formed": "C=Cc1nc(CN)[c]s1 + [H] (hydrogen atom)", "enthalpy_of_homolysis_kj_per_mol": 494.8}
{"bond": "C-C", "radicals_formed": "[CH]=C (vinyl radical) + NCc1cs[c]n1", "enthalpy_of_homolysis_kj_per_mol": 488.9}
{"bond": "C-H", "radicals_formed": "[CH]=Cc1nc(CN)cs1 + [H] (hydrogen atom)", "enthalpy_of_homolysis_kj_per_mol": 466.9}
{"bond": "C-H", "radicals_formed": "C=[C]c1nc(CN)cs1 + [H] (hydrogen atom)", "enthalpy_of_homolysis_kj_per_mol": 437.1}
{"bond": "N-H", "radicals_formed": "C=Cc1nc(C[NH])cs1 + [H] (hydrogen atom)", "enthalpy_of_homolysis_kj_per_mol": 420.9}
{"bond": "C-C", "radicals_formed": "C=Cc1n[c]cs1 + [CH2]N", "enthalpy_of_homolysis_kj_per_mol": 415.7}
{"bond": "C-H", "radicals_formed": "C=Cc1nc([CH]N)cs1 + [H] (hydrogen atom)", "enthalpy_of_homolysis_kj_per_mol": 335.4}
{"bond": "C-N", "radicals_formed": "[CH2]c1csc(C=C)n1 + [NH2] (amino radical)", "enthalpy_of_homolysis_kj_per_mol": 310.9}

### C=Cc1nc(CO)cs1

{"bond": "C-H", "radicals_formed": "C=Cc1nc(CO)[c]s1 + [H] (hydrogen atom)", "enthalpy_of_homolysis_kj_per_mol": 496.4}
{"bond": "C-C", "radicals_formed": "[CH]=C (vinyl radical) + OCc1cs[c]n1", "enthalpy_of_homolysis_kj_per_mol": 490.9}
{"bond": "C-H", "radicals_formed": "[CH]=Cc1nc(CO)cs1 + [H] (hydrogen atom)", "enthalpy_of_homolysis_kj_per_mol": 467.0}
{"bond": "O-H", "radicals_formed": "C=Cc1nc(C[O])cs1 + [H] (hydrogen atom)", "enthalpy_of_homolysis_kj_per_mol": 441.2}
{"bond": "C-H", "radicals_formed": "C=[C]c1nc(CO)cs1 + [H] (hydrogen atom)", "enthalpy_of_homolysis_kj_per_mol": 436.3}
{"bond": "C-C", "radicals_formed": "C=Cc1n[c]cs1 + [CH2]O", "enthalpy_of_homolysis_kj_per_mol": 431.3}
{"bond": "C-O", "radicals_formed": "[CH2]c1csc(C=C)n1 + [OH] (hydroxyl radical)", "enthalpy_of_homolysis_kj_per_mol": 344.5}
{"bond": "C-H", "radicals_formed": "C=Cc1nc([CH]O)cs1 + [H] (hydrogen atom)", "enthalpy_of_homolysis_kj_per_mol": 344.1}